Computed geometry (gas phase, Å, at the energy minimum):

24
C8H9NO4S2
H 1.187 0.980 -1.181
H 4.539 1.106 -1.185
C 1.836 0.193 2.062
S -3.970 -1.861 -1.826
C 2.073 0.533 0.728
O -2.827 0.700 -0.005
H -2.102 -1.896 -0.300
O 4.438 0.578 1.018
H -1.742 -2.612 -1.869
O 3.594 1.015 -1.010
H -1.646 -0.275 -2.731
O -1.348 1.878 -1.630
C 0.538 0.026 2.518
N -1.526 -0.554 -1.766
C -2.216 -1.768 -1.373
H 2.683 0.069 2.721
C -0.284 0.529 0.322
H -1.555 0.085 1.981
C 3.484 0.704 0.294
C 1.012 0.705 -0.152
H -4.355 -0.860 -1.025
H 0.355 -0.230 3.551
C -0.535 0.195 1.646
S -1.632 0.761 -0.790
SMILES: O=C(O)c1cccc(S(=O)(=O)NCS)c1

39
C13H20N6
H 3.090 0.267 2.725
H 3.024 -0.455 1.101
H -4.855 1.202 1.505
C -3.269 -0.149 0.916
C 2.083 2.077 1.060
N 2.925 -0.973 -3.565
H 2.668 1.858 0.164
C -3.433 -1.039 2.153
C -1.155 -0.429 -0.615
H -1.017 0.777 2.319
H -2.882 -0.643 3.008
H -3.721 -1.750 -0.477
H -3.067 -2.046 1.954
H 1.913 -1.005 2.379
H 6.045 -0.532 -3.692
C -1.819 -0.073 0.530
H -3.261 1.714 2.053
H -4.485 -1.101 2.435
H 4.187 -1.441 -5.224
H -3.982 -0.129 -1.133
C -3.802 1.253 1.226
C 0.237 -0.138 -0.442
N 5.069 -0.599 -3.475
H -3.705 1.903 0.356
C 0.378 0.400 0.835
C 4.056 -1.060 -4.226
C 2.429 -0.142 1.962
H -1.599 -0.856 -1.499
H 2.739 2.497 1.822
N 4.613 -0.187 -2.270
H -5.122 -0.804 0.035
C 3.314 -0.431 -2.368
N 1.445 0.882 1.612
N -0.866 0.426 1.390
H 0.864 -0.821 -2.387
H 1.317 2.813 0.821
C -4.068 -0.745 -0.238
N 2.481 -0.132 -1.300
C 1.230 -0.389 -1.453
SMILES: CN(C)c1[nH]c(C(C)(C)C)cc1/C=N/c1nc[nH]n1